Geometry of CC(=O)CCOC(=S)C[SiH3], C6H12O2SSi, computed (gas phase, Å, at the energy minimum)

22
CC(=O)CCOC(=S)C[SiH3]
H -3.935 -0.113 1.152
H -1.658 -1.687 0.621
H 2.840 2.280 -1.161
C 2.278 -0.389 -1.552
H -3.377 -0.048 -0.511
O 0.677 -0.791 0.072
H 3.314 -0.640 -1.764
S 3.111 -0.630 1.075
C -1.874 0.431 0.916
H 1.617 -1.000 -2.170
C 1.989 -0.629 -0.111
H 0.573 1.769 -1.814
H 2.357 1.601 -3.424
H -3.660 1.469 0.372
O -1.205 1.437 0.977
H -1.739 -1.173 2.292
C 0.191 -0.919 1.415
H 0.578 -1.841 1.845
Si 1.992 1.423 -2.006
H 0.552 -0.077 2.002
C -3.307 0.446 0.459
C -1.312 -0.921 1.317

Rotational constants (GHz): 1.269, 0.577, 0.447